**Electron affinities of radicals, calculated (gas phase, 298.15 K, ±1.8 kJ/mol)**

radical: anion | electron affinity (kJ/mol)
C=C[C](O)S(C)=O: C=C[C-](O)S(C)=O | 126
CC1CC1C=C[S]: CC1CC1C=C[S-] | 205
[CH2]S(=O)C(O)C=C: C=CC(O)S([CH2-])=O | 216
COC(=O)[CH]C(N)=O: COC(=O)[CH-]C(N)=O | 258
COC(=O)CC([NH])=O: COC(=O)CC([NH-])=O | 303